# Conformers (calculated, gas phase, atoms numbered as in the SMILES, hydrogens last, from a machine-learned potential, ±0.004 eV)

## O=C/C=C\[C@@H](CO)c1cocn1

conformer,shape,ΔE (eV)
1,O1-C2-C3-C4 12°; C3-C4-C5-C6 148°; C4-C5-C6-O7 55°; C5-C6-O7-H19 58°; C4-C5-C8-C9 95°; hydrogen bond O7-H···N12 2.03 Å,0.000
2,O1-C2-C3-C4 179°; C3-C4-C5-C6 126°; C4-C5-C6-O7 -170°; C5-C6-O7-H19 -58°; C4-C5-C8-C9 22°; hydrogen bond O7-H···N12 2.04 Å,0.054
3,O1-C2-C3-C4 -22°; C3-C4-C5-C6 95°; C4-C5-C6-O7 -56°; C5-C6-O7-H19 -39°; C4-C5-C8-C9 127°; hydrogen bond O7-H···O1 2.01 Å,0.066
4,O1-C2-C3-C4 18°; C3-C4-C5-C6 145°; C4-C5-C6-O7 178°; C5-C6-O7-H19 -72°; C4-C5-C8-C9 80°; hydrogen bond O7-H···N12 2.28 Å,0.103

## O=CCC(=O)N1CCCNC1

conformer,shape,ΔE (eV)
1,O1-C2-C3-C4 -115°; C2-C3-C4-O5 -94°; C3-C4-N6-C7 -14°,0.000
2,O1-C2-C3-C4 -129°; C2-C3-C4-O5 -5°; C3-C4-N6-C7 176°,0.050
3,O1-C2-C3-C4 13°; C2-C3-C4-O5 104°; C3-C4-N6-C7 12°,0.059
4,O1-C2-C3-C4 134°; C2-C3-C4-O5 8°; C3-C4-N6-C7 -168°,0.071
5,O1-C2-C3-C4 -139°; C2-C3-C4-O5 8°; C3-C4-N6-C7 -168°,0.079

## O=CCC(=O)Nc1ncncc1COc1ccncn1

conformer,shape,ΔE (eV)
1,O1-C2-C3-C4 173°; C2-C3-C4-O5 99°; C3-C4-N6-C7 20°; C4-N6-C7-N8 8°; C11-C12-C13-O14 80°; hydrogen bond N6-H···N20 1.89 Å,0.000
2,O1-C2-C3-C4 -12°; C2-C3-C4-O5 119°; C3-C4-N6-C7 -2°; C4-N6-C7-N8 -16°; C11-C12-C13-O14 -124°,0.011
3,O1-C2-C3-C4 -131°; C2-C3-C4-O5 -11°; C3-C4-N6-C7 18°; C4-N6-C7-N8 9°; C11-C12-C13-O14 80°; hydrogen bond N6-H···N20 1.88 Å,0.015
4,O1-C2-C3-C4 134°; C2-C3-C4-O5 -16°; C3-C4-N6-C7 16°; C4-N6-C7-N8 6°; C11-C12-C13-O14 81°; hydrogen bond N6-H···N20 1.88 Å,0.022
5,O1-C2-C3-C4 -131°; C2-C3-C4-O5 -7°; C3-C4-N6-C7 12°; C4-N6-C7-N8 11°; C11-C12-C13-O14 124°,0.077

## O=CC[C@@H](/C=N/O)c1nc[nH]n1

conformer,shape,ΔE (eV)
1,O1-C2-C3-C4 -11°; C2-C3-C4-C5 167°; C3-C4-C5-N6 -3°; C5-N6-O7-H18 -180°; C3-C4-C8-N9 171°,0.000
2,O1-C2-C3-C4 21°; C2-C3-C4-C5 72°; C3-C4-C5-N6 -2°; C5-N6-O7-H18 178°; C3-C4-C8-N9 179°,0.016
3,O1-C2-C3-C4 3°; C2-C3-C4-C5 -63°; C3-C4-C5-N6 -105°; C5-N6-O7-H18 178°; C3-C4-C8-N9 33°,0.023
4,O1-C2-C3-C4 -134°; C2-C3-C4-C5 63°; C3-C4-C5-N6 -109°; C5-N6-O7-H18 -179°; C3-C4-C8-N9 -67°,0.075
5,O1-C2-C3-C4 130°; C2-C3-C4-C5 172°; C3-C4-C5-N6 -9°; C5-N6-O7-H18 -179°; C3-C4-C8-N9 -73°,0.080